Computed reaction enthalpies from bond strengths (isolated molecules, 298.15 K, bond dissociation enthalpies in kJ/mol, ±2 kJ/mol)

CC(=O)CC(=O)OCBr + water (O) -> O=C(O)CC(=O)OCBr + methane (C): ΔH -40 kJ/mol
  broken: C-C in CC(=O)CC(=O)OCBr 360, O-H in water (O) 496
  formed: C-O in O=C(O)CC(=O)OCBr 458, C-H in methane (C) 438

ClCC(Br)CCl + bromine (BrBr) -> ClCBr + ClCC(Br)Br: ΔH 16 kJ/mol
  broken: C-C in ClCC(Br)CCl 362, Br-Br in bromine (BrBr) 192
  formed: C-Br in ClCBr 270, C-Br in ClCC(Br)Br 268